Conformers, computed (isolated molecules, atoms numbered as in the SMILES, hydrogens last, ±0.1 kcal/mol):

**CP(C)C[C@H](N=O)OC(F)(F)F**

conformer	shape	relative energy (kcal/mol)
1	C1-P2-C4-C5 177°; P2-C4-C5-N6 -166°; C4-C5-N6-O7 -117°; C4-C5-O8-C9 -148°; C5-O8-C9-F10 70°	0.00
2	C1-P2-C4-C5 90°; P2-C4-C5-N6 -62°; C4-C5-N6-O7 -118°; C4-C5-O8-C9 -146°; C5-O8-C9-F10 -52°	0.77
3	C1-P2-C4-C5 170°; P2-C4-C5-N6 -171°; C4-C5-N6-O7 -118°; C4-C5-O8-C9 -144°; C5-O8-C9-F10 -174°	0.86
4	C1-P2-C4-C5 -59°; P2-C4-C5-N6 -166°; C4-C5-N6-O7 -114°; C4-C5-O8-C9 -151°; C5-O8-C9-F10 -173°	1.11
5	C1-P2-C4-C5 -85°; P2-C4-C5-N6 70°; C4-C5-N6-O7 -123°; C4-C5-O8-C9 -143°; C5-O8-C9-F10 69°	2.31

**O=C(O)[C@H]1C[C@@H](C(F)(F)F)CO1**

conformer	shape	relative energy (kcal/mol)
1	O1-C2-O3-H13 1°; O1-C2-C4-C5 -112°; C5-C6-C7-F8 174°	0.00
2	O1-C2-O3-H13 -176°; O1-C2-C4-C5 55°; C5-C6-C7-F8 177°; hydrogen bond O3-H···O12 1.93 Å	0.05
3	O1-C2-O3-H13 179°; O1-C2-C4-C5 60°; C5-C6-C7-F8 57°; hydrogen bond O3-H···O12 1.93 Å	0.34
4	O1-C2-O3-H13 1°; O1-C2-C4-C5 98°; C5-C6-C7-F8 -63°	0.85

**Cc1ccc(/C=N/C(=O)CS)cc1**

conformer	shape	relative energy (kcal/mol)
1	C4-C5-C6-N7 -1°; C6-N7-C8-O9 -41°; N7-C8-C10-S11 -62°; C8-C10-S11-H22 65°	0.00
2	C4-C5-C6-N7 1°; C6-N7-C8-O9 57°; N7-C8-C10-S11 85°; C8-C10-S11-H22 65°	0.17
3	C4-C5-C6-N7 -180°; C6-N7-C8-O9 42°; N7-C8-C10-S11 168°; C8-C10-S11-H22 23°	0.31
4	C4-C5-C6-N7 -180°; C6-N7-C8-O9 32°; N7-C8-C10-S11 -73°; C8-C10-S11-H22 60°	0.67
5	C4-C5-C6-N7 179°; C6-N7-C8-O9 37°; N7-C8-C10-S11 176°; C8-C10-S11-H22 -177°	1.55

**Cc1ccc(/C=N\C(=O)CS)cc1**

conformer	shape	relative energy (kcal/mol)
1	C4-C5-C6-N7 -179°; C6-N7-C8-O9 -95°; N7-C8-C10-S11 -163°; C8-C10-S11-H22 -33°	0.00
2	C4-C5-C6-N7 -177°; C6-N7-C8-O9 -96°; N7-C8-C10-S11 -163°; C8-C10-S11-H22 -34°	0.04
3	C4-C5-C6-N7 0°; C6-N7-C8-O9 -95°; N7-C8-C10-S11 -163°; C8-C10-S11-H22 -33°	0.04
4	C4-C5-C6-N7 8°; C6-N7-C8-O9 -100°; N7-C8-C10-S11 -166°; C8-C10-S11-H22 -30°	0.05
5	C4-C5-C6-N7 -152°; C6-N7-C8-O9 -88°; N7-C8-C10-S11 -61°; C8-C10-S11-H22 -60°	0.43

**C=CC[C@H](N)Cc1ccc(N)cc1**

conformer	shape	relative energy (kcal/mol)
1	C1-C2-C3-C4 113°; C2-C3-C4-N5 -66°; C3-C4-N5-H20 176°; C3-C4-C6-C7 -178°; C4-C6-C7-C8 -96°	0.00
2	C1-C2-C3-C4 -109°; C2-C3-C4-N5 -60°; C3-C4-N5-H20 -175°; C3-C4-C6-C7 -177°; C4-C6-C7-C8 -102°	0.84
3	C1-C2-C3-C4 111°; C2-C3-C4-N5 -64°; C3-C4-N5-H20 52°; C3-C4-C6-C7 65°; C4-C6-C7-C8 -92°	0.90
4	C1-C2-C3-C4 110°; C2-C3-C4-N5 -176°; C3-C4-N5-H20 180°; C3-C4-C6-C7 -178°; C4-C6-C7-C8 -99°	1.25
5	C1-C2-C3-C4 -107°; C2-C3-C4-N5 65°; C3-C4-N5-H20 -60°; C3-C4-C6-C7 -175°; C4-C6-C7-C8 -100°	1.40

**C[S@](=O)C1=C[C@H](c2ccc(N)cc2)C1**

conformer	shape	relative energy (kcal/mol)
1	C1-S2-C4-C5 123°; C5-C6-C7-C8 151°; C9-C10-N11-H22 -27°	0.00
2	C1-S2-C4-C5 121°; C5-C6-C7-C8 -29°; C9-C10-N11-H22 -157°	0.08
3	C1-S2-C4-C5 -19°; C5-C6-C7-C8 140°; C9-C10-N11-H22 156°	1.47